# Tautomeric equilibria, computed (isolated molecules, 298.15 K, ±1.9 kJ/mol)

tautomer A          tautomer B          ΔH (A to B) (kJ/mol)  ΔG (A to B) (kJ/mol)
CC#CC1COC(O)=C1CCl  CC#CC1COC(=O)C1CCl  -94                   -91
CN(C)CC(=O)CP(C)C   CN(C)C=C(O)CP(C)C   26                    25
CN(C)CC(O)=CP(C)C   CN(C)C=C(O)CP(C)C   -4                    -4